**Computed bond lengths and angles (gas phase, atoms numbered as in the SMILES, hydrogens last)**

C[Si](C)(C)n1nnnc1CCl

bond	length (Å)
C1-Si2	1.849
Si2-C3	1.850
Si2-C4	1.856
Si2-N5	1.806
N5:N6	1.363
N6:N7	1.286
N7:N8	1.356
N8:C9	1.314
C9-C10	1.481
C10-Cl11	1.790
C9:N5	1.349
C1-H12	1.091
C1-H13	1.090
C1-H14	1.088
C3-H15	1.090
C3-H16	1.089
C3-H17	1.091
C4-H18	1.089
C4-H19	1.092
C4-H20	1.091
C10-H21	1.085
C10-H22	1.084

angle	value (degrees)
C1-Si2-C3	112.7
C1-Si2-C4	111.6
C1-Si2-N5	105.1
C3-Si2-C4	112.7
C3-Si2-N5	107.1
C4-Si2-N5	107.2
Si2-N5-N6	117.5
Si2-N5-C9	136.4
N6-N5-C9	106.0
N5-N6-N7	107.7
N6-N7-N8	110.8
N7-N8-C9	105.6
N8-C9-C10	123.1
N8-C9-N5	110.0

C[Si](C)(C)n1nnnc1N[C@H]1CC[C@@H](CC(F)(F)F)[C@H]1N

bond	length (Å)
C1-Si2	1.855
Si2-C3	1.861
Si2-C4	1.847
Si2-N5	1.784
N5:N6	1.380
N6:N7	1.278
N7:N8	1.363
N8:C9	1.318
C9-N10	1.362
N10-C11	1.447
C11-C12	1.539
C12-C13	1.544
C13-C14	1.545
C14-C15	1.520
C15-C16	1.504
C16-F17	1.346
C16-F18	1.338
C16-F19	1.338
C14-C20	1.537
C20-N21	1.464
C9:N5	1.352
C20-C11	1.529
C1-H22	1.091
C1-H23	1.090
C1-H24	1.091
C3-H25	1.092
C3-H26	1.090
C3-H27	1.091
C4-H28	1.091
C4-H29	1.089
C4-H30	1.089
N10-H31	1.010
C11-H32	1.091
C12-H33	1.086
C12-H34	1.092
C13-H35	1.092
C13-H36	1.088
C14-H37	1.092
C15-H38	1.090
C15-H39	1.091
C20-H40	1.088
N21-H41	1.013
N21-H42	1.010

angle	value (degrees)
C1-Si2-C3	110.9
C1-Si2-C4	113.3
C1-Si2-N5	107.1
C3-Si2-C4	111.9
C3-Si2-N5	107.3
C4-Si2-N5	106.0
Si2-N5-N6	121.5
Si2-N5-C9	132.6
N6-N5-C9	105.7
N5-N6-N7	107.2
N6-N7-N8	111.7
N7-N8-C9	105.0
N8-C9-N10	125.5
N8-C9-N5	110.3

C[Si](C)(C)n1nnnc1N[C@H]1CC[C@@H](CC(F)(F)F)[C@@H]1N

bond	length (Å)
C1-Si2	1.846
Si2-C3	1.853
Si2-C4	1.862
Si2-N5	1.789
N5:N6	1.378
N6:N7	1.277
N7:N8	1.364
N8:C9	1.317
C9-N10	1.370
N10-C11	1.467
C11-C12	1.532
C12-C13	1.528
C13-C14	1.525
C14-C15	1.519
C15-C16	1.502
C16-F17	1.340
C16-F18	1.343
C16-F19	1.339
C14-C20	1.536
C20-N21	1.447
C9:N5	1.352
C20-C11	1.559
C1-H22	1.089
C1-H23	1.090
C1-H24	1.091
C3-H25	1.090
C3-H26	1.091
C3-H27	1.091
C4-H28	1.092
C4-H29	1.091
C4-H30	1.091
N10-H31	1.008
C11-H32	1.093
C12-H33	1.091
C12-H34	1.091
C13-H35	1.093
C13-H36	1.087
C14-H37	1.096
C15-H38	1.090
C15-H39	1.091
C20-H40	1.093
N21-H41	1.013
N21-H42	1.013

angle	value (degrees)
C1-Si2-C3	113.5
C1-Si2-C4	112.0
C1-Si2-N5	105.7
C3-Si2-C4	111.0
C3-Si2-N5	107.1
C4-Si2-N5	107.1
Si2-N5-N6	120.2
Si2-N5-C9	133.4
N6-N5-C9	105.8
N5-N6-N7	107.4
N6-N7-N8	111.5
N7-N8-C9	105.2
N8-C9-N10	125.7
N8-C9-N5	110.2

C[Si](C)([C@H]1CCCCN1)[C@H](C#N)Oc1cc([N+](=O)[O-])ccn1

bond	length (Å)
C1-Si2	1.862
Si2-C3	1.853
Si2-C4	1.883
C4-C5	1.537
C5-C6	1.526
C6-C7	1.525
C7-C8	1.525
C8-N9	1.462
Si2-C10	1.923
C10-C11	1.462
C11#N12	1.158
C10-O13	1.434
O13-C14	1.353
C14:C15	1.401
C15:C16	1.372
C16-N17	1.474
N17=O18	1.220
N17-O19	1.220
C16:C20	1.391
C20:C21	1.381
C21:N22	1.343
N9-C4	1.467
N22:C14	1.316
C1-H23	1.091
C1-H24	1.091
C1-H25	1.090
C3-H26	1.090
C3-H27	1.090
C3-H28	1.090
C4-H29	1.101
C5-H30	1.094
C5-H31	1.096
C6-H32	1.091
C6-H33	1.094
C7-H34	1.094
C7-H35	1.092
C8-H36	1.090
C8-H37	1.094
N9-H38	1.014
C10-H39	1.092
C15-H40	1.077
C20-H41	1.077
C21-H42	1.081

angle	value (degrees)
C1-Si2-C3	112.8
C1-Si2-C4	110.8
C1-Si2-C10	105.3
C3-Si2-C4	112.4
C3-Si2-C10	107.8
C4-Si2-C10	107.2
Si2-C4-C5	113.9
Si2-C4-N9	111.4
C5-C4-N9	113.5
C4-C5-C6	110.6
C5-C6-C7	110.3
C6-C7-C8	110.4
C7-C8-N9	113.7
C8-N9-C4	111.9

C[Si](C)([C@H]1CCCCN1)[C@@H](C#N)Oc1cc([N+](=O)[O-])ccn1

bond	length (Å)
C1-Si2	1.866
Si2-C3	1.860
Si2-C4	1.887
C4-C5	1.532
C5-C6	1.526
C6-C7	1.524
C7-C8	1.519
C8-N9	1.463
Si2-C10	1.931
C10-C11	1.461
C11#N12	1.158
C10-O13	1.441
O13-C14	1.342
C14:C15	1.402
C15:C16	1.372
C16-N17	1.474
N17=O18	1.220
N17-O19	1.221
C16:C20	1.392
C20:C21	1.380
C21:N22	1.343
N9-C4	1.468
N22:C14	1.317
C1-H23	1.091
C1-H24	1.092
C1-H25	1.089
C3-H26	1.088
C3-H27	1.092
C3-H28	1.091
C4-H29	1.107
C5-H30	1.092
C5-H31	1.095
C6-H32	1.091
C6-H33	1.094
C7-H34	1.091
C7-H35	1.092
C8-H36	1.101
C8-H37	1.090
N9-H38	1.012
C10-H39	1.092
C15-H40	1.077
C20-H41	1.077
C21-H42	1.081

angle	value (degrees)
C1-Si2-C3	114.0
C1-Si2-C4	109.0
C1-Si2-C10	107.7
C3-Si2-C4	108.7
C3-Si2-C10	114.7
C4-Si2-C10	102.1
Si2-C4-C5	112.0
Si2-C4-N9	109.8
C5-C4-N9	108.9
C4-C5-C6	111.0
C5-C6-C7	110.4
C6-C7-C8	110.3
C7-C8-N9	109.8
C8-N9-C4	112.4